Calculated bonds broken and formed (isolated molecules, 298.15 K, bond dissociation enthalpies in kJ/mol, ±2 kJ/mol)

2-vinylpyridine, C=Cc1ccccn1 + hydrogen peroxide, OO → water, O + C=C(O)c1ccccn1: ΔH -301 kJ/mol
  broken: H-C in 2-vinylpyridine, C=Cc1ccccn1 444, O-O in hydrogen peroxide, OO 210
  formed: H-O in water, O 496, C-O in C=C(O)c1ccccn1 459